## Enthalpies of isomers, computed (gas phase, 298.15 K)

### C10H11NO3 (±0.2 kcal/mol)

| isomer | enthalpy above the lowest of these (kcal/mol) |
| --- | --- |
| COCOC(=O)/C=C/c1ccncc1 | 0.0 |
| COCOC(=O)/C=C\c1ccncc1 | 4.0 |

### C8H10N2 (±0.2 kcal/mol)

| isomer | enthalpy above the lowest of these (kcal/mol) |
| --- | --- |
| CC/N=C/c1ccncc1 | 0.0 |
| CC/N=C\c1ccncc1 | 6.0 |

### C10H12N6O3S (±0.3 kcal/mol)

| isomer | enthalpy above the lowest of these (kcal/mol) |
| --- | --- |
| N#CC[C@H](S)O[C@@](N)(CN)Oc1nn(C#N)cc1C=O | 0.0 |
| N#CC[C@H](S)O[C@](N)(CN)Oc1nn(C#N)cc1C=O | 1.5 |

### C11H11N3S (±0.7 kcal/mol)

| isomer | enthalpy above the lowest of these (kcal/mol) |
| --- | --- |
| CS[C@](N)(C#N)Cc1ccc(C#N)cc1 | 0.0 |
| CSC[C@](N)(C#N)c1ccc(C#N)cc1 | 0.7 |

### C13H22F2N2 (±0.3 kcal/mol)

| isomer | enthalpy above the lowest of these (kcal/mol) |
| --- | --- |
| FC(F)[C@]12CCCC[C@H]1N[C@H]1NCCCC[C@H]12 | 0.0 |
| FC(F)[C@]12CCCC[C@H]1N[C@@H]1NCCCC[C@H]12 | 0.9 |
| FC(F)[C@]12CCCC[C@H]1N[C@H]1NCCCC[C@@H]12 | 2.1 |
| FC(F)[C@]12CCCC[C@@H]1N[C@H]1NCCCC[C@@H]12 | 4.2 |

### C18H20N2O4 (±0.3 kcal/mol)

| isomer | enthalpy above the lowest of these (kcal/mol) |
| --- | --- |
| COc1ccc(/C=N/O)c2cccc(C(=O)O[C@H]3CCCCN3)c12 | 0.0 |
| COc1ccc(/C=N\O)c2cccc(C(=O)O[C@H]3CCCCN3)c12 | 2.7 |

### C7H10N2O2 (±0.5 kcal/mol)

| isomer | enthalpy above the lowest of these (kcal/mol) |
| --- | --- |
| COC(=O)[C@H]1CN[C@H](C#N)C1 | 0.0 |
| c1onc2c1CNCCCO2 | 46.2 |

### C6H8N2O2 (±0.5 kcal/mol)

| isomer | enthalpy above the lowest of these (kcal/mol) |
| --- | --- |
| CCc1[nH]ncc1C(=O)O | 0.0 |
| OCCc1ccnc(O)n1 | 2.6 |
| COC(=O)c1n[nH]cc1C | 14.9 |
| OCC/C=C/c1ncon1 | 49.1 |
| COc1cnncc1OC | 59.1 |
| ONc1ccc(NO)cc1 | 82.6 |